Conformers (computed, isolated molecules, atoms numbered as in the SMILES, hydrogens last, ±0.4 kJ/mol)

N[C@H]1NCNCC[C@@H]1/N=C\c1ccccn1:

conformer: shape | relative energy (kJ/mol)
- 1: H17-N1-C2-N3 173°; C7-C8-N9-C10 120°; N9-C10-C11-C12 50° | 0.0
- 2: H17-N1-C2-N3 171°; C7-C8-N9-C10 93°; N9-C10-C11-C12 157° | 4.0
- 3: H17-N1-C2-N3 175°; C7-C8-N9-C10 110°; N9-C10-C11-C12 -43° | 5.4
- 4: H17-N1-C2-N3 80°; C7-C8-N9-C10 104°; N9-C10-C11-C12 -41° | 7.4
- 5: H17-N1-C2-N3 79°; C7-C8-N9-C10 92°; N9-C10-C11-C12 157° | 8.2

CCOc1ccc(Cl)cc1[C@H](C)[C@H](N(C)C)[Si](C)(C)CS(C)(=O)=O:

- 1: C1-C2-O3-C4 -177°; C2-O3-C4-C5 -6°; C9-C10-C11-C12 45°; C10-C11-C13-N14 58°; C11-C13-N14-C15 -102° | 0.0
- 2: C1-C2-O3-C4 -180°; C2-O3-C4-C5 0°; C9-C10-C11-C12 -114°; C10-C11-C13-N14 -55°; C11-C13-N14-C15 -53° | 1.6
- 3: C1-C2-O3-C4 -177°; C2-O3-C4-C5 -3°; C9-C10-C11-C12 -114°; C10-C11-C13-N14 -53°; C11-C13-N14-C15 -53° | 1.9
- 4: C1-C2-O3-C4 -175°; C2-O3-C4-C5 -5°; C9-C10-C11-C12 21°; C10-C11-C13-N14 -146°; C11-C13-N14-C15 77° | 2.4
- 5: C1-C2-O3-C4 76°; C2-O3-C4-C5 8°; C9-C10-C11-C12 22°; C10-C11-C13-N14 -170°; C11-C13-N14-C15 56° | 3.9